## Conformers of CCc1ccnc(NC(=O)[C@@]23CCC[C@@H](C)C[C@@H]2C[C@@H]3OC)n1 (calculated, isolated molecules, atoms numbered as in the SMILES, hydrogens last, from a machine-learned potential, ±0.004 eV)

conformer  shape                                                                                             ΔE (eV)
1          C1-C2-C3-C4 -1°; N6-C7-N8-C9 18°; C7-N8-C9-O10 3°; N8-C9-C11-C12 63°; C19-C20-O21-C22 73°         0.000
2          C1-C2-C3-C4 116°; N6-C7-N8-C9 -160°; C7-N8-C9-O10 0°; N8-C9-C11-C12 55°; C19-C20-O21-C22 74°      0.025
3          C1-C2-C3-C4 111°; N6-C7-N8-C9 -2°; C7-N8-C9-O10 3°; N8-C9-C11-C12 23°; C19-C20-O21-C22 172°       0.053
4          C1-C2-C3-C4 116°; N6-C7-N8-C9 -169°; C7-N8-C9-O10 -3°; N8-C9-C11-C12 -159°; C19-C20-O21-C22 175°  0.060
5          C1-C2-C3-C4 -2°; N6-C7-N8-C9 -13°; C7-N8-C9-O10 3°; N8-C9-C11-C12 24°; C19-C20-O21-C22 172°       0.075